Computed reaction enthalpies from bond strengths (isolated molecules, 298.15 K, bond dissociation enthalpies in kJ/mol, ±2 kJ/mol):

C=Cc1cocc1C(C)C + hydrogen bromide (Br) -> C=Cc1cocc1C(C)Br + methane (C); broken C-C in C=Cc1cocc1C(C)C 326, Br-H in hydrogen bromide (Br) 365; formed C-Br in C=Cc1cocc1C(C)Br 250, C-H in methane (C) 438; ΔH 691 - 688 = 3 kJ/mol